Conformers (computed, isolated molecules, atoms numbered as in the SMILES, hydrogens last, machine-learned potential, ±0.4 kJ/mol)

C=C[C@H](N)N/C=C/CCO:

conformer	shape	relative energy (kJ/mol)
1	C1-C2-C3-N4 -9°; C2-C3-N4-H15 180°; C2-C3-N5-C6 -171°; C3-N5-C6-C7 16°; C6-C7-C8-C9 111°	0.00
2	C1-C2-C3-N4 -123°; C2-C3-N4-H15 55°; C2-C3-N5-C6 -65°; C3-N5-C6-C7 -17°; C6-C7-C8-C9 -103°	5.15
3	C1-C2-C3-N4 -117°; C2-C3-N4-H15 60°; C2-C3-N5-C6 -171°; C3-N5-C6-C7 15°; C6-C7-C8-C9 110°	5.69
4	C1-C2-C3-N4 -117°; C2-C3-N4-H15 60°; C2-C3-N5-C6 -166°; C3-N5-C6-C7 -142°; C6-C7-C8-C9 104°	5.91
5	C1-C2-C3-N4 -117°; C2-C3-N4-H15 58°; C2-C3-N5-C6 -169°; C3-N5-C6-C7 -146°; C6-C7-C8-C9 -114°	6.88

C=C[C@H](N)N/C=C\CCO:

conformer	shape	relative energy (kJ/mol)
1	C1-C2-C3-N4 7°; C2-C3-N4-H15 65°; C2-C3-N5-C6 -166°; C3-N5-C6-C7 -141°; C6-C7-C8-C9 -88°	0.00
2	C1-C2-C3-N4 -114°; C2-C3-N4-H15 63°; C2-C3-N5-C6 -59°; C3-N5-C6-C7 -161°; C6-C7-C8-C9 91°	0.89
3	C1-C2-C3-N4 -115°; C2-C3-N4-H15 -173°; C2-C3-N5-C6 -172°; C3-N5-C6-C7 -142°; C6-C7-C8-C9 -85°	6.06
4	C1-C2-C3-N4 -116°; C2-C3-N4-H15 -54°; C2-C3-N5-C6 -61°; C3-N5-C6-C7 -149°; C6-C7-C8-C9 -79°	6.49
5	C1-C2-C3-N4 -114°; C2-C3-N4-H15 61°; C2-C3-N5-C6 -61°; C3-N5-C6-C7 -152°; C6-C7-C8-C9 98°	10.74

CC(=O)NC=C(C)C:

conformer	shape	relative energy (kJ/mol)
1	C1-C2-N4-C5 178°; C2-N4-C5-C6 -180°	0.00
2	C1-C2-N4-C5 0°; C2-N4-C5-C6 -180°	5.49
3	C1-C2-N4-C5 -172°; C2-N4-C5-C6 -58°	11.61

COC(Cl)(CC(C)C)OC:

conformer	shape	relative energy (kJ/mol)
1	C1-O2-C3-Cl4 -60°; O2-C3-C5-C6 48°; C3-C5-C6-C7 -174°; O2-C3-O9-C10 48°	0.00
2	C1-O2-C3-Cl4 -69°; O2-C3-C5-C6 35°; C3-C5-C6-C7 -173°; O2-C3-O9-C10 176°	4.38
3	C1-O2-C3-Cl4 -69°; O2-C3-C5-C6 -66°; C3-C5-C6-C7 59°; O2-C3-O9-C10 -173°	8.78
4	C1-O2-C3-Cl4 -178°; O2-C3-C5-C6 63°; C3-C5-C6-C7 -66°; O2-C3-O9-C10 -53°	9.68
5	C1-O2-C3-Cl4 -57°; O2-C3-C5-C6 -163°; C3-C5-C6-C7 -66°; O2-C3-O9-C10 56°	13.53

N#CCCSCS:

conformer	shape	relative energy (kJ/mol)
1	C2-C3-C4-S5 -64°; C3-C4-S5-C6 90°; C4-S5-C6-S7 59°; S5-C6-S7-H14 58°	0.00
2	C2-C3-C4-S5 -72°; C3-C4-S5-C6 78°; C4-S5-C6-S7 52°; S5-C6-S7-H14 -102°	1.08
3	C2-C3-C4-S5 -178°; C3-C4-S5-C6 -71°; C4-S5-C6-S7 -57°; S5-C6-S7-H14 -58°	2.37
4	C2-C3-C4-S5 -60°; C3-C4-S5-C6 -65°; C4-S5-C6-S7 -57°; S5-C6-S7-H14 -56°	3.82

CS(=O)(=O)/N=C/C=C/C(N)=O:

conformer	shape	relative energy (kJ/mol)
1	C1-S2-N5-C6 -131°; N5-C6-C7-C8 179°; C7-C8-C9-N10 178°; C8-C9-N10-H18 -177°	0.00
2	C1-S2-N5-C6 131°; N5-C6-C7-C8 -180°; C7-C8-C9-N10 -25°; C8-C9-N10-H18 -174°	4.50
3	C1-S2-N5-C6 128°; N5-C6-C7-C8 -14°; C7-C8-C9-N10 179°; C8-C9-N10-H18 -179°	6.72
4	C1-S2-N5-C6 -129°; N5-C6-C7-C8 2°; C7-C8-C9-N10 -31°; C8-C9-N10-H18 -23°	15.28